# Enthalpies of isomers of C12H17FN2O6S (calculated, gas phase, 298.15 K, ±1.3 kJ/mol)

isomer,relative enthalpy (kJ/mol)
COCOC(=O)[C@@]1(F)COC[C@H](OCc2nnsc2CO)C1,0
COCOC(=O)[C@@]1(F)COC[C@@H](OCc2nnsc2CO)C1,13